Computed reaction thermochemistry (isolated molecules, 298.15 K, ±0.7 kcal/mol):

| reaction | type | reaction enthalpy (kcal/mol) |
| --- | --- | --- |
| CS(=O)CC(C)(O)C#N = CC(=O)CS(C)=O + hydrogen cyanide, C#N | reverse of the addition of hydrogen cyanide to the carbonyl group | 11.9 |
| ethane, CC + CS(=O)CC=O = CC(=O)CS(C)=O + methane, C | reverse of the exchange of groups with methane | -12.2 |
| COC1CC(C(=O)O)OC1=O + ammonia, N = COC1CC(C(N)=O)OC1=O + water, O | reverse of the hydrolysis of the C(=O)-N bond | -5.2 |
| COC1CC(C)OC1=O + formamide, NC=O = COC1CC(C(N)=O)OC1=O + methane, C | reverse of the exchange of groups with methane | -6.8 |
| C=CC1SOCC1Cl + hydrogen chloride, Cl = C=CC1CCOS1 + chlorine, ClCl | reverse of the chlorination of a saturated carbon | 28.4 |
| C1=CCC(C2CCOS2)CC1 = C=CC1CCOS1 + 1,3-butadiene, C=CC=C | reverse of the Diels-Alder reaction with 1,3-butadiene | 39.7 |
| CC(C)(C)c1ccc(CO)o1 + carbon dioxide, O=C=O = CC(C)(C)c1cc(C(=O)O)c(CO)o1 | reverse of the loss of carbon dioxide | 0.9 |
| CC(C)(CCl)c1cc(C(=O)O)c(CO)o1 + hydrogen chloride, Cl = CC(C)(C)c1cc(C(=O)O)c(CO)o1 + chlorine, ClCl | reverse of the chlorination of a saturated carbon | 27.0 |